# Bond lengths and angles of CP(C)c1cccc(C(=O)Nc2cccc(B(O)O)c2)c1, computed (isolated molecules, atoms numbered as in the SMILES, hydrogens last)

| bond | length (Å) |
| --- | --- |
| C1-P2 | 1.834 |
| P2-C3 | 1.840 |
| P2-C4 | 1.829 |
| C4:C5 | 1.397 |
| C5:C6 | 1.392 |
| C6:C7 | 1.388 |
| C7:C8 | 1.396 |
| C8-C9 | 1.499 |
| C9=O10 | 1.218 |
| C9-N11 | 1.367 |
| N11-C12 | 1.405 |
| C12:C13 | 1.396 |
| C13:C14 | 1.391 |
| C14:C15 | 1.388 |
| C15:C16 | 1.399 |
| C16-B17 | 1.564 |
| B17-O18 | 1.366 |
| B17-O19 | 1.362 |
| C16:C20 | 1.394 |
| C8:C21 | 1.391 |
| C21:C4 | 1.397 |
| C20:C12 | 1.395 |
| C1-H22 | 1.089 |
| C1-H23 | 1.090 |
| C1-H24 | 1.091 |
| C3-H25 | 1.090 |
| C3-H26 | 1.090 |
| C3-H27 | 1.089 |
| C5-H28 | 1.081 |
| C6-H29 | 1.081 |
| C7-H30 | 1.082 |
| N11-H31 | 1.005 |
| C13-H32 | 1.076 |
| C14-H33 | 1.081 |
| C15-H34 | 1.084 |
| O18-H35 | 0.957 |
| O19-H36 | 0.959 |
| C20-H37 | 1.084 |
| C21-H38 | 1.083 |

| angle | value (degrees) |
| --- | --- |
| C1-P2-C3 | 98.9 |
| C1-P2-C4 | 101.7 |
| C3-P2-C4 | 98.8 |
| P2-C4-C5 | 124.4 |
| P2-C4-C21 | 117.3 |
| C5-C4-C21 | 118.3 |
| C4-C5-C6 | 120.7 |
| C5-C6-C7 | 120.4 |
| C6-C7-C8 | 119.7 |
| C7-C8-C9 | 123.5 |
| C7-C8-C21 | 119.5 |
| C9-C8-C21 | 117.0 |
| C8-C9-O10 | 121.5 |
| C8-C9-N11 | 114.5 |